# Calculated electron affinities of radicals (gas phase, 298.15 K, ±2 kJ/mol)

radical: anion, electron affinity (kJ/mol)
Nc1ccc(N[O])cn1: Nc1ccc(N[O-])cn1, 96.0
Nc1cccc(N[O])c1: Nc1cccc(N[O-])c1, 99.0
Nc1ccc(N[O])nc1: Nc1ccc(N[O-])nc1, 103.0
Nc1ccc([N]O)cn1: Nc1ccc([N-]O)cn1, 115.1
Nc1cccc([N]O)c1: Nc1cccc([N-]O)c1, 125.5
Nc1ccc([N]O)nc1: Nc1ccc([N-]O)nc1, 142.7
[NH]c1cccc(NO)c1: [NH-]c1cccc(NO)c1, 162.7
[NH]c1cccc(N)c1Cl: [NH-]c1cccc(N)c1Cl, 179.8
[NH]c1ccc(NO)nc1: [NH-]c1ccc(NO)nc1, 180.2
[NH]c1cccc(C(=O)c2ccc[nH]2)c1: [NH-]c1cccc(C(=O)c2ccc[nH]2)c1, 190.3
[NH]c1cccc(F)c1O: [NH-]c1cccc(F)c1O, 193.5
[NH]c1ccc(NO)cn1: [NH-]c1ccc(NO)cn1, 197.2
[NH]c1ccc(S)c(S)c1: [NH-]c1ccc(S)c(S)c1, 201.3
Nc1cccc(F)c1[O]: Nc1cccc(F)c1[O-], 206.0
[NH]c1ccc2snnc2c1: [NH-]c1ccc2snnc2c1, 210.4
Nc1ccc([S])c(S)c1: Nc1ccc([S-])c(S)c1, 229.4
Nc1ccc(S)c([S])c1: Nc1ccc(S)c([S-])c1, 252.4
Nc1cccc(C(=O)C2=CC=C[N]2)c1: Nc1cccc(C(=O)c2ccc[n-]2)c1, 285.2